## Isomers (computed, gas phase, 298.15 K)

### C12H15N (±0.2 kcal/mol)

isomer: relative enthalpy (kcal/mol)
C(/Cc1ccccc1)=N\CC1CC1: 0.0
C(/Cc1ccccc1)=N/CC1CC1: 4.1

### C10H11NO4 (±0.7 kcal/mol)

CC(=O)OCNc1cccc(C(=O)O)c1: 0.0
NC(=O)[C@@H](O)C(=O)OCc1ccccc1: 8.4
CC(=O)O[C@@H](C)c1ccc([N+](=O)[O-])cc1: 73.9
Cc1ccc(COC(=O)C[N+](=O)[O-])cc1: 82.1

### C14H20N4OS (±0.3 kcal/mol)

C1Cc2nnnc(OC[C@@]34NCCC[C@@H]3CCS4)c2C1: 0.0
C1Cc2nnnc(OC[C@@]34NCCC[C@H]3CCS4)c2C1: 5.7

### C15H22O2Si (±0.3 kcal/mol)

COC(=O)[C@@H]1Cc2cccc(C)c2[C@H]1[Si](C)(C)C: 0.0
COC(=O)[C@@H]1Cc2cccc(C)c2[C@@H]1[Si](C)(C)C: 0.4

### C7H9NO2 (±0.2 kcal/mol)

C#CCC[C@@H](O)[C@H](O)C#N: 0.0
C#CCC[C@@H](O)[C@@H](O)C#N: 0.3

### C14H15ClO (±0.7 kcal/mol)

CC(C)(C)c1ccc(-c2ccc(Cl)cc2)o1: 0.0
C=C/C=C(/C(=O)C(C)C)c1ccc(Cl)cc1: 17.8
CC(=O)C/C(=C\c1ccc(Cl)cc1)C1CC1: 27.1
C=CO[C@@H](/C=C/c1ccc(Cl)cc1)C(=C)C: 42.0
C=CC/C=C/[C@@H](OC=C)c1ccc(Cl)cc1: 48.1

### C20H28N2O (±0.3 kcal/mol)

O=C(Nc1cccc2c1CCCCC2)[C@@H]1CCC[C@@H]2CCN[C@@H]21: 0.0
O=C(Nc1cccc2c1CCCCC2)[C@@H]1CCC[C@@H]2CCN[C@H]21: 0.8
O=C(Nc1cccc2c1CCCCC2)[C@@H]1CCC[C@H]2CCN[C@H]21: 2.9
O=C(Nc1cccc2c1CCCCC2)[C@@H]1CCC[C@H]2CCN[C@@H]21: 6.8

### C10H12O3 (±0.2 kcal/mol)

C=C/C=C(\OC(C)=O)C(=O)C1CC1: 0.0
C=C/C=C(/OC(C)=O)C(=O)C1CC1: 2.4